Reaction energies (computed, isolated molecules, 298.15 K, ±1 kcal/mol):

reaction: type; ΔH (kcal/mol)
- O=C(Nc1cncnc1)c1ccc2c(c1)CCC2 + O[N+](=O)[O-] ⇌ O=C(Nc1cncnc1)c1ccc2c(c1[N+](=O)[O-])CCC2 + O: nitration of the aromatic ring with nitric acid; -25.4
- O=C(Nc1cncnc1)c1ccc2c(c1)CCC2 + ClCl ⇌ O=C(Nc1cnc(Cl)nc1)c1ccc2c(c1)CCC2 + Cl: chlorination of the aromatic ring; -29.5
- O=C(Nc1cncnc1)c1ccc2c(c1)CCC2 + ClCl ⇌ O=C(Nc1cncnc1)c1ccc2c(c1)CCC2Cl + Cl: chlorination of a saturated carbon; -30.3
- O=C(Nc1cncnc1)c1ccc2c(c1)CCC2 + O ⇌ Nc1cncnc1 + O=C(O)c1ccc2c(c1)CCC2: hydrolysis of the C(=O)-N bond; 0.5
- O=C(Nc1cnco1)c1cccc2ccncc12 + O[N+](=O)[O-] ⇌ O=C(Nc1cnco1)c1c([N+](=O)[O-])ccc2ccncc12 + O: nitration of the aromatic ring with nitric acid; -25.0
- O=C(Nc1cnco1)c1cccc2ccncc12 + ClCl ⇌ O=C(Nc1cnco1)c1cccc2cc(Cl)ncc12 + Cl: chlorination of the aromatic ring; -30.2
- O=C(Nc1cnco1)c1cccc2ccncc12 + C ⇌ Cc1cccc2ccncc12 + O=CNc1cnco1: exchange of groups with methane; 6.1
- O=C(Nc1cnco1)c1cccc2ccncc12 + ClCl ⇌ O=C(Nc1cnco1)c1cccc2c(Cl)cncc12 + Cl: chlorination of the aromatic ring; -28.4